Tautomeric equilibria (calculated, isolated molecules, 298.15 K, ±1.5 kJ/mol):

{"tautomer_a": "N#Cc1cc(O)on1", "tautomer_b": "N#CC1=NOC(=O)C1", "delta_h_a_to_b_kj_per_mol": -11, "delta_g_a_to_b_kj_per_mol": -12, "b_at_equilibrium": ">99"}
{"tautomer_a": "N#Cc1cc(O)on1", "tautomer_b": "N#Cc1cc(=O)o[nH]1", "delta_h_a_to_b_kj_per_mol": 8, "delta_g_a_to_b_kj_per_mol": 9, "b_at_equilibrium": 3}
{"tautomer_a": "N#Cc1cc(S)on1", "tautomer_b": "N#Cc1cc(=S)o[nH]1", "delta_h_a_to_b_kj_per_mol": 49, "delta_g_a_to_b_kj_per_mol": 54, "b_at_equilibrium": "<1"}
{"tautomer_a": "N#Cc1cc(S)on1", "tautomer_b": "N#CC1=NOC(=S)C1", "delta_h_a_to_b_kj_per_mol": 37, "delta_g_a_to_b_kj_per_mol": 41, "b_at_equilibrium": "<1"}